Enthalpies of isomers (computed, isolated molecules, 298.15 K, ±1.2 kJ/mol)

C14H17F3N3O2P:

isomer	relative enthalpy (kJ/mol)
CO[C@@H](CP(C)C)c1c(C#N)cc(C)nc1/C(=N\O)C(F)(F)F	0.0
CO[C@@H](CP(C)C)c1c(C#N)cc(C)nc1/C(=N/O)C(F)(F)F	5.9

C9H10F2S:

isomer	relative enthalpy (kJ/mol)
C#C[C@@H]1C[C@@](C)(C(F)F)[C@H]2S[C@@H]12	0.0
C#C[C@@H]1C[C@@](C)(C(F)F)[C@@H]2S[C@H]12	2.5